Electron affinities of radicals (calculated, gas phase, 298.15 K, from a machine-learned potential, ±0.5 kcal/mol)

radical: anion, electron affinity (kcal/mol)
COc1ccc2nc([NH])[nH]c2c1: COc1ccc2nc([NH-])[nH]c2c1, 47.0
COc1ccc2c(c1)[N]C(N)=N2: COc1ccc2nc(N)[n-]c2c1, 55.7